# Conformers, computed (gas phase, atoms numbered as in the SMILES, hydrogens last, ±0.4 kJ/mol)

## CCC1=CCC[C@H]1Cl

conformer: shape; ΔE (kJ/mol)
- 1: C1-C2-C3-C4 1°; 0.00
- 2: C1-C2-C3-C4 118°; 1.43
- 3: C1-C2-C3-C4 -111°; 5.82

## CCC1=CCC[C@H]1OC

conformer: shape | ΔE (kJ/mol)
- 1: C1-C2-C3-C4 -1°; C6-C7-O8-C9 -70° | 0.00
- 2: C1-C2-C3-C4 2°; C6-C7-O8-C9 60° | 2.15
- 3: C1-C2-C3-C4 -112°; C6-C7-O8-C9 -81° | 5.31
- 4: C1-C2-C3-C4 -108°; C6-C7-O8-C9 57° | 5.56
- 5: C1-C2-C3-C4 4°; C6-C7-O8-C9 -143° | 8.62

## CCC1=CCC[C@H]1S

- 1: C1-C2-C3-C4 2°; C6-C7-S8-H20 64° | 0.00
- 2: C1-C2-C3-C4 117°; C6-C7-S8-H20 65° | 1.05
- 3: C1-C2-C3-C4 2°; C6-C7-S8-H20 -74° | 2.10
- 4: C1-C2-C3-C4 120°; C6-C7-S8-H20 173° | 4.97
- 5: C1-C2-C3-C4 1°; C6-C7-S8-H20 -67° | 5.92

## CCC1=CCC[C@H]1c1ccc(C(F)(F)F)cc1

- 1: C1-C2-C3-C4 117°; C6-C7-C8-C9 -113°; C10-C11-C12-F13 29° | 0.00
- 2: C1-C2-C3-C4 -1°; C6-C7-C8-C9 65°; C10-C11-C12-F13 -33° | 0.45
- 3: C1-C2-C3-C4 1°; C6-C7-C8-C9 -116°; C10-C11-C12-F13 -88° | 0.99
- 4: C1-C2-C3-C4 -118°; C6-C7-C8-C9 -107°; C10-C11-C12-F13 -158° | 4.31
- 5: C1-C2-C3-C4 -108°; C6-C7-C8-C9 -114°; C10-C11-C12-F13 -90° | 4.73

## CCC1=CCC[C@H]1c1ccc(OC)cc1

- 1: C1-C2-C3-C4 117°; C6-C7-C8-C9 -115°; C10-C11-O12-C13 0° | 0.00
- 2: C1-C2-C3-C4 -1°; C6-C7-C8-C9 -116°; C10-C11-O12-C13 0° | 0.57
- 3: C1-C2-C3-C4 118°; C6-C7-C8-C9 66°; C10-C11-O12-C13 -1° | 0.62
- 4: C1-C2-C3-C4 0°; C6-C7-C8-C9 -116°; C10-C11-O12-C13 0° | 1.31
- 5: C1-C2-C3-C4 126°; C6-C7-C8-C9 -116°; C10-C11-O12-C13 0° | 2.60

## CC[C@H]1CCC=C1C(=O)O

- 1: C1-C2-C3-C4 73°; C6-C7-C8-O9 179°; C7-C8-O10-H22 -180° | 0.00
- 2: C1-C2-C3-C4 -58°; C6-C7-C8-O9 -180°; C7-C8-O10-H22 -179° | 0.92
- 3: C1-C2-C3-C4 73°; C6-C7-C8-O9 1°; C7-C8-O10-H22 180° | 3.38
- 4: C1-C2-C3-C4 -175°; C6-C7-C8-O9 -168°; C7-C8-O10-H22 -178° | 3.85
- 5: C1-C2-C3-C4 -58°; C6-C7-C8-O9 2°; C7-C8-O10-H22 180° | 4.33